## Bond strengths (calculated, isolated molecules, 298.15 K, machine-learned potential, ±0.02 eV)

### COP(OC)OC[Si](C)(C)C

bond: radicals formed, bond dissociation enthalpy (eV)
- C-H: [CH2][Si](C)(C)COP(OC)OC + [H], 4.400
- C-H: [CH2]OP(OC)OC[Si](C)(C)C + [H], 4.234
- O-P: C[O] + CO[P]OC[Si](C)(C)C, 4.122
- C-Si: COP(OC)OC[Si](C)C + [CH3], 4.035
- C-H: COP(OC)O[CH][Si](C)(C)C + [H], 3.985
- O-P: CO[P]OC + C[Si](C)(C)C[O], 3.753
- C-Si: [CH2]OP(OC)OC + C[Si](C)C, 3.731
- C-O: [CH3] + COP([O])OC[Si](C)(C)C, 2.482
- C-O: COP([O])OC + [CH2][Si](C)(C)C, 2.311

### COCC1C=C1C

- C-H: COCC1[C]=C1C + [H], 4.664
- C-C: COCC1[C]=C1 + [CH3], 4.419
- C-H: COC[C]1C=C1C + [H], 4.303
- C-H: [CH2]OCC1C=C1C + [H], 4.155
- C-H: CO[CH]C1C=C1C + [H], 4.022
- C-H: [CH2]C1=CC1COC + [H], 3.774
- C-C: [CH2]OC + CC1=C[CH]1, 3.749
- C-O: [CH3] + CC1=CC1C[O], 3.613
- C-O: C[O] + [CH2]C1C=C1C, 3.528